Torsional energies of C[C@@H](Br)C(=O)O (calculated, isolated molecules, the rest relaxed at each angle, atoms numbered as in the SMILES, hydrogens last, from a machine-learned potential, ±0.4 kJ/mol):

C1-C2-C4-O5 angle (degrees)	torsional energy (kJ/mol)
-165	11
-150	10
-135	9
-120	8
-105	7
-90	6
-75	6
-60	4
-45	2
-30	0
-15	0
0	2
15	4
30	7
45	9
60	9
75	8
90	6
105	4
120	3
135	2
150	4
165	6
180	9